**Geometry (computed, isolated molecules, Å, at the energy minimum)**

**CC(=O)Oc1ccccc1C, C9H10O2**

21
CC(=O)Oc1ccccc1C C9H10O2
H -0.352 -0.101 -2.973
H -2.969 -1.137 2.178
H 3.958 0.826 1.021
C -1.187 -0.146 1.517
C 0.148 0.132 -2.036
H -3.605 -1.871 -0.104
C 3.030 1.350 0.824
C -1.898 -0.964 -1.033
O 2.073 -0.822 0.419
H 0.394 1.194 -2.031
H -0.883 0.189 2.498
H 1.083 -0.427 -1.997
H -2.178 -1.284 -2.028
C -2.349 -0.885 1.330
C -0.728 -0.223 -0.873
H 3.137 1.953 -0.077
C -2.703 -1.295 0.051
O 0.721 0.972 0.640
C -0.401 0.168 0.422
C 1.932 0.353 0.610
H 2.780 2.018 1.644

Rotational constants (GHz): 2.256, 0.806, 0.674

**CC(=O)Oc1ccccc1C#N, C9H7NO2**

19
CC(=O)Oc1ccccc1C#N C9H7NO2
H -1.448 -0.918 -2.851
C -1.250 -1.054 -1.798
C -0.643 -0.024 -1.080
C -0.381 -0.193 0.280
C -0.722 -1.367 0.925
H -0.507 -1.469 1.979
H -2.064 -3.031 -1.709
H 1.482 3.176 0.956
O 2.200 0.343 0.162
N -0.002 2.222 -2.199
C -1.331 -2.388 0.204
H -1.598 -3.307 0.704
O 0.166 0.850 1.001
C -1.593 -2.234 -1.154
C 1.511 1.075 0.807
H 1.545 2.354 2.512
C -0.290 1.212 -1.712
C 1.922 2.337 1.493
H 3.003 2.418 1.479

Rotational constants (GHz): 1.605, 0.798, 0.598

**CC(=O)Oc1ccccc1C(C)C, C11H14O2**

27
CC(=O)Oc1ccccc1C(C)C C11H14O2
C -0.607 -2.008 -0.397
H 1.428 3.384 0.943
C 1.055 -0.316 -0.487
H -0.311 -0.945 2.749
H -2.885 1.144 0.986
O 1.601 0.906 -0.079
C 1.820 -1.085 -1.351
C 1.362 -2.335 -1.742
O 0.195 2.011 -1.456
H 1.952 -2.940 -2.414
H 1.460 4.112 -0.677
C -0.168 -0.748 0.017
C -0.997 0.088 0.964
C 0.140 -2.795 -1.263
H 2.825 3.119 -0.089
H -1.555 -2.379 -0.030
C -2.312 0.510 0.309
H -1.838 -1.553 2.111
H -0.431 0.990 1.198
C 1.078 2.026 -0.645
C 1.746 3.247 -0.090
H -2.920 -0.363 0.072
C -1.248 -0.652 2.277
H -0.228 -3.767 -1.560
H -2.126 1.059 -0.612
H 2.764 -0.695 -1.703
H -1.800 -0.016 2.969

Rotational constants (GHz): 1.000, 0.736, 0.508

**CC(=O)Oc1ccccc1[N+](=O)[O-], C8H7NO4**

20
CC(=O)Oc1ccccc1[N+](=O)[O-] C8H7NO4
C 0.119 -0.424 0.275
H 0.954 -0.825 3.526
C 2.076 0.887 0.832
H -2.778 -1.735 -1.976
H 2.738 0.765 2.861
O 0.218 1.065 -2.128
C 2.009 0.430 2.139
H -0.708 -1.589 1.845
O 2.347 1.324 -1.831
C -2.664 -0.655 -2.021
O -0.774 -0.920 -0.647
H -3.631 -0.167 -2.062
H -2.086 -0.414 -2.911
N 1.235 0.986 -1.455
H 2.848 1.565 0.505
C 0.072 -0.891 1.579
O -2.195 0.752 -0.118
C 1.007 -0.461 2.510
C -1.909 -0.161 -0.833
C 1.125 0.468 -0.089

Rotational constants (GHz): 1.178, 0.775, 0.516

**CC(=O)c1ccccc1C(C)(C)C, C12H16O**

29
CC(=O)c1ccccc1C(C)(C)C C12H16O
H -2.698 0.118 -1.416
H -2.354 0.597 -3.104
H -0.853 2.820 0.851
H -0.558 -2.541 -2.100
H -0.098 0.761 2.875
H -1.737 1.295 0.933
C 0.666 1.262 2.278
H 1.180 -3.440 1.694
C 0.809 -2.728 0.970
H 1.639 2.816 0.330
C 0.821 -1.371 1.274
C -2.102 -0.093 -2.304
H 2.526 1.288 0.299
H -1.087 1.886 -0.607
C 0.422 1.086 0.777
H 0.635 2.325 2.514
H 1.644 0.891 2.582
C -0.895 1.803 0.460
H 1.200 -1.075 2.239
C -0.168 -2.217 -1.144
H 0.297 -4.211 -0.502
H 1.457 1.708 -1.041
C -0.137 -0.852 -0.852
C -0.637 0.026 -1.969
C 0.314 -3.161 -0.249
C 1.582 1.766 0.036
C 0.361 -0.394 0.385
H -2.333 -1.114 -2.608
O 0.105 0.746 -2.602

Rotational constants (GHz): 0.922, 0.861, 0.535